Isomers (calculated, isolated molecules, 298.15 K)

C6H8F2O2 (±0.5 kcal/mol):

isomer: ΔH relative to the lowest isomer listed (kcal/mol)
C#C[C@@](O)(CC(F)F)OC: 46.1
C=CCC(=O)[C@@H](O)C(F)F: 14.3
CC(=O)O/C(C)=C\C(F)F: 0.0

C10H15Br (±0.2 kcal/mol):

C=C[C@@H]1CC[C@]2(Br)CC[C@H]2C1: 9.4
C=C[C@@H]1CC[C@@]2(Br)CC[C@@H]2C1: 8.1
C=C[C@@H]1CC[C@]2(Br)CC[C@@H]2C1: 2.0
C=C[C@@H]1CC[C@@]2(Br)CC[C@H]2C1: 0.0

C14H26N4O2 (±0.3 kcal/mol):

O=C(N[C@@H]1OCN[C@H]2CNCC[C@@H]21)[C@@H]1CCCNCC1: 9.6
O=C(N[C@@H]1OCN[C@@H]2CNCC[C@@H]12)[C@H]1CCCNCC1: 5.8
O=C(N[C@@H]1OCN[C@@H]2CNCC[C@@H]12)[C@@H]1CCCNCC1: 4.3
O=C(N[C@@H]1OCN[C@@H]2CNCC[C@H]12)[C@H]1CCCNCC1: 0.0

C12H18SSi (±0.2 kcal/mol):

C[Si](C)(C)/C(=C\c1cccs1)C1CC1: 2.0
C[Si](C)(C)/C(=C/c1cccs1)C1CC1: 0.0

C13H15ClS (±0.2 kcal/mol):

C=C[C@@H](Cc1ccccc1)S/C=C/CCl: 1.6
C=C[C@@H](Cc1ccccc1)S/C=C\CCl: 0.0

C8H14OS (±0.2 kcal/mol):

C1CC[C@@H]2SCOC[C@@H]2C1: 1.3
C1CC[C@@H]2SCOC[C@H]2C1: 0.0